Bond dissociation enthalpies of CN(C)CC(Cl)[Si](C)(C)C, calculated (isolated molecules, 298.15 K, some bonds left out, from a machine-learned potential, ±0.02 eV):

bond: radicals formed | bond dissociation enthalpy (eV)
- C-C: [CH2]N(C)C + C[Si](C)(C)[CH]Cl | 3.286
- C-N: C[N]C + [CH2]C(Cl)[Si](C)(C)C | 3.374
- C-N: methyl radical ([CH3]) + C[N]CC(Cl)[Si](C)(C)C | 3.407
- C-Cl: CN(C)C[CH][Si](C)(C)C + chlorine atom ([Cl]) | 3.515
- C-Si: CN(C)C[CH]Cl + C[Si](C)C | 3.822
- C-H: CN(C)C[C](Cl)[Si](C)(C)C + hydrogen atom ([H]) | 3.985
- C-Si: CN(C)CC(Cl)[Si](C)C + methyl radical ([CH3]) | 4.002
- C-H: [CH2]N(C)CC(Cl)[Si](C)(C)C + hydrogen atom ([H]) | 4.021
- C-H: [CH2][Si](C)(C)C(Cl)CN(C)C + hydrogen atom ([H]) | 4.401